Calculated conformers (isolated molecules, atoms numbered as in the SMILES, hydrogens last, machine-learned potential, ±0.1 kcal/mol):

CCOc1c(C)ccc(S(C)(=O)=O)c1OC:

conformer	shape	ΔE (kcal/mol)
1	C1-C2-O3-C4 178°; C2-O3-C4-C5 107°; C8-C9-S10-C11 -118°; C9-C14-O15-C16 106°	0.00
2	C1-C2-O3-C4 -154°; C2-O3-C4-C5 126°; C8-C9-S10-C11 -119°; C9-C14-O15-C16 106°	0.52
3	C1-C2-O3-C4 74°; C2-O3-C4-C5 81°; C8-C9-S10-C11 -119°; C9-C14-O15-C16 107°	1.22

CCOc1c(C=O)[nH]c(N)c1[N+](=O)[O-]:

conformer	shape	ΔE (kcal/mol)
1	C1-C2-O3-C4 179°; C2-O3-C4-C5 1°; C4-C5-C6-O7 -180°; N8-C9-N10-H22 24°; C9-C11-N12-O13 -1°; hydrogen bond N10-H···O13 2.02 Å	0.00
2	C1-C2-O3-C4 -174°; C2-O3-C4-C5 -111°; C4-C5-C6-O7 -180°; N8-C9-N10-H22 25°; C9-C11-N12-O13 -178°; hydrogen bond N10-H···O14 2.03 Å	0.10
3	C1-C2-O3-C4 -76°; C2-O3-C4-C5 112°; C4-C5-C6-O7 -179°; N8-C9-N10-H22 -25°; C9-C11-N12-O13 177°; hydrogen bond N10-H···O14 2.03 Å	0.50
4	C1-C2-O3-C4 -141°; C2-O3-C4-C5 125°; C4-C5-C6-O7 -179°; N8-C9-N10-H22 -170°; C9-C11-N12-O13 -7°; hydrogen bond N10-H···O13 2.03 Å	1.04

CCOc1c(CC(=O)c2ccc3[nH]cnc3c2)oc2c1[C@@H](S)CC2:

conformer	shape	ΔE (kcal/mol)
1	C1-C2-O3-C4 172°; C2-O3-C4-C5 -152°; C4-C5-C6-C7 109°; C5-C6-C7-O8 115°; C6-C7-C9-C10 171°	0.00
2	C1-C2-O3-C4 172°; C2-O3-C4-C5 -153°; C4-C5-C6-C7 110°; C5-C6-C7-O8 117°; C6-C7-C9-C10 168°	0.00
3	C1-C2-O3-C4 -179°; C2-O3-C4-C5 135°; C4-C5-C6-C7 116°; C5-C6-C7-O8 115°; C6-C7-C9-C10 -10°	2.57
4	C1-C2-O3-C4 176°; C2-O3-C4-C5 -141°; C4-C5-C6-C7 32°; C5-C6-C7-O8 -131°; C6-C7-C9-C10 17°	2.63
5	C1-C2-O3-C4 -180°; C2-O3-C4-C5 -125°; C4-C5-C6-C7 78°; C5-C6-C7-O8 -5°; C6-C7-C9-C10 -179°	3.49

CCOc1c(CN)ccc2c(C(=O)Oc3cnoc3)ccc(C)c12:

conformer	shape	ΔE (kcal/mol)
1	C1-C2-O3-C4 -175°; C2-O3-C4-C5 91°; C4-C5-C6-N7 67°; C5-C6-N7-H32 -58°; C10-C11-C12-O13 -19°	0.00
2	C1-C2-O3-C4 -175°; C2-O3-C4-C5 83°; C4-C5-C6-N7 -97°; C5-C6-N7-H32 -58°; C10-C11-C12-O13 23°	0.26
3	C1-C2-O3-C4 174°; C2-O3-C4-C5 -90°; C4-C5-C6-N7 -169°; C5-C6-N7-H32 57°; C10-C11-C12-O13 -25°	1.39
4	C1-C2-O3-C4 176°; C2-O3-C4-C5 -85°; C4-C5-C6-N7 96°; C5-C6-N7-H32 175°; C10-C11-C12-O13 -23°	1.61
5	C1-C2-O3-C4 177°; C2-O3-C4-C5 -84°; C4-C5-C6-N7 97°; C5-C6-N7-H32 58°; C10-C11-C12-O13 21°	1.63